Calculated isomers (gas phase, 298.15 K):

**C11H18ClF2N3O4S (±0.014 eV)**

isomer	ΔH relative to the lowest isomer listed (eV)
O=C(CCl)N(O)[C@@]1(F)C[C@@]2(F)C[C@@H](NOCCO)N[C@H]2[C@H]1S	0.000
O=C(CCl)N(O)[C@@]1(F)C[C@@]2(F)C[C@@H](NOCCO)N[C@@H]2[C@@H]1S	0.551
O=C(CCl)N(O)[C@@]1(F)C[C@@]2(F)C[C@@H](NOCCO)N[C@@H]2[C@H]1S	0.567
O=C(CCl)N(O)[C@@]1(F)C[C@@]2(F)C[C@H](NOCCO)N[C@@H]2[C@@H]1S	0.648

**C13H22S (±0.01 eV)**

isomer	ΔH relative to the lowest isomer listed (eV)
C1CC[C@@H]2S[C@@H]3CCC[C@@H]3CC[C@H]2C1	0.000
C1CC[C@@H]2S[C@@H]3CCC[C@H]3CC[C@@H]2C1	0.080
C1CC[C@@H]2S[C@@H]3CCC[C@@H]3CC[C@@H]2C1	0.105
C1CC[C@@H]2S[C@H]3CCC[C@@H]3CC[C@@H]2C1	0.207

**C8H9NO2 (±0.009 eV)**

isomer	ΔH relative to the lowest isomer listed (eV)
N#C[C@@H]1CCC(=O)[C@@H](C=O)C1	0.000
N#C[C@@H]1CCC(=O)[C@H](C=O)C1	0.057

**C8H12O2Si (±0.009 eV)**

isomer	ΔH relative to the lowest isomer listed (eV)
O=C(O)C/C=C/C=C/C=C/[SiH3]	0.000
O=C(O)C/C=C/C=C/C=C\[SiH3]	0.065
O=C(O)C/C=C/C=C\C=C\[SiH3]	0.069
O=C(O)C/C=C/C=C\C=C/[SiH3]	0.145

**C7H11FO2 (±0.009 eV)**

isomer	ΔH relative to the lowest isomer listed (eV)
C=CO[C@@H](/C=C/CF)CO	0.000
C=CO[C@@H](/C=C\CF)CO	0.122

**C4H6N2O6 (±0.01 eV)**

isomer	ΔH relative to the lowest isomer listed (eV)
O=[N+]([O-])O[C@@H]1C[C@@H]([N+](=O)[O-])CO1	0.000
O=[N+]([O-])O[C@@H]1C[C@H]([N+](=O)[O-])CO1	0.057

**C5H7NO2 (±0.008 eV)**

isomer	ΔH relative to the lowest isomer listed (eV)
C=C/C=N/C(=O)OC	0.000
C=C/C=N\C(=O)OC	0.073

**C13H9NO (±0.03 eV)**

isomer	ΔH relative to the lowest isomer listed (eV)
CC(=O)c1cccc2ccc(C#N)cc12	0.000
N#Cc1ccc([C@@H]2C=CC=CC2=O)cc1	1.053
N#Cc1ccc(/C=C/c2ccco2)cc1	1.171
C#CCC(=C=O)Cc1ccc(C#N)cc1	2.936